# Computed proton affinities (isolated molecules, 298.15 K, ±0.5 kcal/mol)

## C#CCNC(=O)C(N)Cl

ion formed: atom | proton affinity (kcal/mol)
C#CCNC(=[OH+])C(N)Cl: O | 210.3
C#CCNC(=O)C([NH3+])Cl: N | 209.6

## CC(=N)OCc1ccc(C(F)(F)F)cc1

CC(=[NH2+])OCc1ccc(C(F)(F)F)cc1: N | 223.8
CC(=N)[OH+]Cc1ccc(C(F)(F)F)cc1: O | 185.0

## COCCOP(=O)(O)OC

COCCOP(O)(=[OH+])OC: O | 220.2
COCC[OH+]P(=O)(O)OC: O | 189.7